**Electron affinities of radicals (calculated, gas phase, 298.15 K, machine-learned potential, ±2 kJ/mol)**

{"radical": "[CH2]S(=O)C(C)C#N", "anion": "[CH2-]S(=O)C(C)C#N", "electron_affinity_kj_per_mol": 216}
{"radical": "[CH2]C(=O)c1cccc(NC(=O)CC#N)c1", "anion": "[CH2-]C(=O)c1cccc(NC(=O)CC#N)c1", "electron_affinity_kj_per_mol": 221}
{"radical": "C[C](C#N)S(C)=O", "anion": "C[C-](C#N)S(C)=O", "electron_affinity_kj_per_mol": 231}
{"radical": "CC(=O)c1cccc(NC(=O)[CH]C#N)c1", "anion": "CC(=O)c1cccc(NC(=O)[CH-]C#N)c1", "electron_affinity_kj_per_mol": 306}
{"radical": "CC(=O)c1cccc([N]C(=O)CC#N)c1", "anion": "CC(=O)c1cccc([N-]C(=O)CC#N)c1", "electron_affinity_kj_per_mol": 336}
{"radical": "[C]#Cc1cccc([N+](=O)[O-])c1", "anion": "[C-]#Cc1cccc([N+](=O)[O-])c1", "electron_affinity_kj_per_mol": 354}